Computed conformers (isolated molecules, atoms numbered as in the SMILES, hydrogens last, ±0.4 kJ/mol)

C=CCCOCOC(F)(F)F:

conformer,shape,ΔE (kJ/mol)
1,C1-C2-C3-C4 -114°; C2-C3-C4-O5 -176°; C3-C4-O5-C6 -175°; C4-O5-C6-O7 -67°; O5-C6-O7-C8 -68°,0.0
2,C1-C2-C3-C4 122°; C2-C3-C4-O5 -66°; C3-C4-O5-C6 173°; C4-O5-C6-O7 66°; O5-C6-O7-C8 66°,1.4
3,C1-C2-C3-C4 -120°; C2-C3-C4-O5 -62°; C3-C4-O5-C6 174°; C4-O5-C6-O7 72°; O5-C6-O7-C8 -129°,2.9
4,C1-C2-C3-C4 -114°; C2-C3-C4-O5 -171°; C3-C4-O5-C6 -93°; C4-O5-C6-O7 70°; O5-C6-O7-C8 81°,4.0
5,C1-C2-C3-C4 -121°; C2-C3-C4-O5 -59°; C3-C4-O5-C6 -95°; C4-O5-C6-O7 71°; O5-C6-O7-C8 86°,4.3

C=CCCOCSC:

conformer,shape,ΔE (kJ/mol)
1,C1-C2-C3-C4 116°; C2-C3-C4-O5 -67°; C3-C4-O5-C6 166°; C4-O5-C6-S7 -74°; O5-C6-S7-C8 -63°,0.0
2,C1-C2-C3-C4 -121°; C2-C3-C4-O5 -62°; C3-C4-O5-C6 179°; C4-O5-C6-S7 73°; O5-C6-S7-C8 66°,0.1
3,C1-C2-C3-C4 -114°; C2-C3-C4-O5 -175°; C3-C4-O5-C6 -178°; C4-O5-C6-S7 73°; O5-C6-S7-C8 66°,0.9
4,C1-C2-C3-C4 -122°; C2-C3-C4-O5 64°; C3-C4-O5-C6 -179°; C4-O5-C6-S7 -72°; O5-C6-S7-C8 -65°,2.2
5,C1-C2-C3-C4 0°; C2-C3-C4-O5 180°; C3-C4-O5-C6 178°; C4-O5-C6-S7 -72°; O5-C6-S7-C8 -66°,2.6

C=CCCOC[N+](=O)[O-]:

conformer,shape,ΔE (kJ/mol)
1,C1-C2-C3-C4 115°; C2-C3-C4-O5 175°; C3-C4-O5-C6 -177°; C4-O5-C6-N7 -78°; O5-C6-N7-O8 -2°,0.0
2,C1-C2-C3-C4 -125°; C2-C3-C4-O5 -68°; C3-C4-O5-C6 176°; C4-O5-C6-N7 -80°; O5-C6-N7-O8 -2°,0.1
3,C1-C2-C3-C4 126°; C2-C3-C4-O5 -81°; C3-C4-O5-C6 68°; C4-O5-C6-N7 -98°; O5-C6-N7-O8 177°,5.7
4,C1-C2-C3-C4 -119°; C2-C3-C4-O5 -63°; C3-C4-O5-C6 171°; C4-O5-C6-N7 74°; O5-C6-N7-O8 -92°,8.4
5,C1-C2-C3-C4 -118°; C2-C3-C4-O5 -176°; C3-C4-O5-C6 -174°; C4-O5-C6-N7 -76°; O5-C6-N7-O8 -86°,8.9

C=CCCOCc1ccc(OC)cc1:

conformer,shape,ΔE (kJ/mol)
1,C1-C2-C3-C4 -123°; C2-C3-C4-O5 -64°; C3-C4-O5-C6 178°; C4-O5-C6-C7 67°; O5-C6-C7-C8 -127°,0.0
2,C1-C2-C3-C4 -120°; C2-C3-C4-O5 -64°; C3-C4-O5-C6 174°; C4-O5-C6-C7 -69°; O5-C6-C7-C8 -47°,0.3
3,C1-C2-C3-C4 -122°; C2-C3-C4-O5 -62°; C3-C4-O5-C6 -179°; C4-O5-C6-C7 70°; O5-C6-C7-C8 -132°,0.7
4,C1-C2-C3-C4 -122°; C2-C3-C4-O5 68°; C3-C4-O5-C6 -169°; C4-O5-C6-C7 70°; O5-C6-C7-C8 -140°,0.9
5,C1-C2-C3-C4 118°; C2-C3-C4-O5 62°; C3-C4-O5-C6 180°; C4-O5-C6-C7 177°; O5-C6-C7-C8 -52°,3.4

C=CCCOCc1cccs1:

conformer,shape,ΔE (kJ/mol)
1,C1-C2-C3-C4 121°; C2-C3-C4-O5 65°; C3-C4-O5-C6 -176°; C4-O5-C6-C7 68°; O5-C6-C7-C8 -127°,0.0
2,C1-C2-C3-C4 -115°; C2-C3-C4-O5 -177°; C3-C4-O5-C6 180°; C4-O5-C6-C7 65°; O5-C6-C7-C8 -122°,0.8
3,C1-C2-C3-C4 -123°; C2-C3-C4-O5 64°; C3-C4-O5-C6 -177°; C4-O5-C6-C7 -66°; O5-C6-C7-C8 125°,2.5
4,C1-C2-C3-C4 -118°; C2-C3-C4-O5 -63°; C3-C4-O5-C6 175°; C4-O5-C6-C7 -69°; O5-C6-C7-C8 -51°,3.5
5,C1-C2-C3-C4 -118°; C2-C3-C4-O5 69°; C3-C4-O5-C6 -166°; C4-O5-C6-C7 73°; O5-C6-C7-C8 40°,4.7

C=CCOCB(O)O:

conformer,shape,ΔE (kJ/mol)
1,C1-C2-C3-O4 -123°; C2-C3-O4-C5 72°; C3-O4-C5-B6 -179°; O4-C5-B6-O7 -178°; C5-B6-O7-H16 -180°; hydrogen bond O8-H···O4 2.14 Å,0.0
2,C1-C2-C3-O4 8°; C2-C3-O4-C5 81°; C3-O4-C5-B6 -177°; O4-C5-B6-O7 2°; C5-B6-O7-H16 -1°; hydrogen bond O7-H···O4 2.14 Å,2.1
3,C1-C2-C3-O4 -124°; C2-C3-O4-C5 70°; C3-O4-C5-B6 180°; O4-C5-B6-O7 -179°; C5-B6-O7-H16 0°; hydrogen bond O8-H···O4 2.14 Å,10.2
4,C1-C2-C3-O4 -117°; C2-C3-O4-C5 -74°; C3-O4-C5-B6 -173°; O4-C5-B6-O7 -179°; C5-B6-O7-H16 0°; hydrogen bond O8-H···O4 2.13 Å,16.6